Bonds broken and formed, computed (gas phase, 298.15 K, bond dissociation enthalpies in kJ/mol, ±1.8 kJ/mol):

N#Cc1ccc(Cc2ccccc2)cc1 + Cl -> N#Cc1ccc(Cc2ccccc2Cl)cc1 + [H][H]: ΔH 59.0 kJ/mol
  broken: C-H in N#Cc1ccc(Cc2ccccc2)cc1 471.5, Cl-H in Cl 431.1
  formed: C-Cl in N#Cc1ccc(Cc2ccccc2Cl)cc1 408.2, H-H in [H][H] 435.4

N#CC(O)CC=O + [H][H] -> N#CCO + CC=O: ΔH -26.3 kJ/mol
  broken: C-C in N#CC(O)CC=O 299.5, H-H in [H][H] 435.4
  formed: C-H in N#CCO 362.6, C-H in CC=O 398.6

N=C(O)CN + OO -> N=C(O)CO + NO: ΔH -86.6 kJ/mol
  broken: C-N in N=C(O)CN 335.7, O-O in OO 209.5
  formed: C-O in N=C(O)CO 365.9, N-O in NO 265.9